Calculated geometry (gas phase, Å, at the energy minimum)

45
C17H22N2O3S
C 1.32 2.10 0.02
H 2.56 -0.63 1.07
H -1.57 -0.96 2.74
H 0.21 -0.83 1.41
C 0.82 -0.17 -1.00
H 3.24 1.13 -0.23
H -2.89 0.28 -0.59
H 0.64 1.35 -2.58
H 1.70 -2.54 2.49
H -1.46 -3.38 -4.33
N -1.43 0.32 -3.48
H -1.21 2.16 0.39
H -1.69 -0.80 0.06
O 3.06 -0.10 4.00
H 0.60 -1.74 3.61
H -1.11 1.54 -1.24
H 2.11 -2.43 4.22
C -2.72 0.41 1.53
H -3.60 -0.23 1.62
C -1.42 -2.33 -4.08
H 1.72 -0.02 -2.90
S -0.26 1.03 2.80
C 2.11 0.05 1.81
H 1.31 2.54 -0.98
C -1.82 0.10 2.72
C 0.77 0.28 -2.46
C -0.31 -1.78 -3.46
C 1.65 -1.92 3.38
C 2.34 -0.60 3.17
H 3.32 2.74 0.50
N -2.50 -1.61 -4.40
C -1.02 1.26 -0.19
H -3.07 1.44 1.61
C -0.36 -0.42 -3.17
H -2.33 0.34 3.65
H 0.88 2.84 0.70
H 0.55 -2.38 -3.19
C 2.74 1.83 0.46
C -2.09 0.21 0.15
O 2.76 1.29 1.77
O 1.09 -1.32 -0.75
C -2.43 -0.32 -4.08
C 0.62 0.17 1.46
H -3.29 0.29 -4.34
C 0.44 0.84 0.09
SMILES: CC(=O)[C@@H]1OCC[C@]2(C(=O)Cc3ccncn3)CCCCS[C@H]12

39
C14H19N3O3
N 0.68 0.20 0.32
H 3.67 3.02 2.12
H 0.71 -2.37 0.08
H -1.03 -3.01 -1.42
H -2.95 -3.57 1.95
N 3.06 4.08 -0.57
H 2.12 3.82 2.35
H -0.07 1.94 1.11
C -2.47 -2.76 1.40
C 0.90 1.56 0.78
C -0.30 -2.02 0.33
H 2.71 4.21 -2.57
H 1.25 -0.15 -0.43
C 2.49 3.27 0.31
C -1.10 -2.00 -0.99
C -3.10 -2.66 0.02
O 0.65 -1.19 -2.35
O -0.78 -0.30 1.96
H -2.29 -0.50 -3.06
C 1.50 2.77 -1.59
H -0.86 0.52 -3.40
H -3.04 -3.63 -0.50
H -0.50 -2.96 2.26
H -2.64 -1.83 1.93
N 2.43 3.75 -1.72
H -0.80 -4.02 0.89
H 1.46 1.54 2.91
O -2.45 -1.67 -0.77
H -4.14 -2.36 0.08
H -1.77 0.63 -1.85
C -0.97 -3.01 1.28
C -0.51 -1.07 -2.04
C -1.41 -0.03 -2.64
C -0.17 -0.64 0.96
H 0.94 2.41 -2.43
C 1.93 1.68 1.94
H 2.67 0.88 1.81
C 2.64 3.04 1.78
C 1.52 2.44 -0.25
SMILES: CC(=O)[C@@H]1OCCC[C@@H]1C(=O)N[C@H]1CCc2n[nH]cc21

39
C14H19N3O3
C 0.18 3.68 1.27
C -2.83 -2.40 -1.20
O 1.73 1.72 2.35
H -0.92 -2.45 -3.32
N -4.61 -1.38 -0.75
C 1.61 0.83 0.09
C 2.75 -0.14 0.45
C 0.85 1.19 1.38
H 1.07 3.88 0.68
H 2.06 1.75 -0.30
H -5.56 -1.28 -0.47
C -3.77 -0.40 -1.17
C 3.60 0.40 1.58
C -1.18 -0.83 -1.92
H 2.30 -1.09 0.76
H -0.93 0.12 -0.05
C -0.74 -2.28 -2.26
H -4.08 0.63 -1.21
C 0.84 0.21 -1.07
H 0.33 -2.41 -2.08
H 0.43 3.89 2.30
O -1.35 1.90 0.85
H 4.34 -0.34 1.90
H -0.64 4.32 0.94
H 0.35 0.30 1.77
H -1.16 -3.52 -0.49
H -1.84 -4.17 -1.98
C -2.59 -1.05 -1.48
H 2.23 -0.10 3.17
H 3.29 1.28 3.54
O 1.40 0.07 -2.15
C -0.22 2.25 1.14
H -1.07 -0.19 -2.80
H 3.33 -0.33 -0.45
N -4.06 -2.62 -0.75
C -1.63 -3.25 -1.44
H 4.15 1.28 1.24
N -0.40 -0.26 -0.83
C 2.72 0.79 2.75
SMILES: CC(=O)[C@@H]1OCCC[C@H]1C(=O)N[C@H]1CCc2n[nH]cc21